Calculated reaction energies (gas phase, 298.15 K, ±3 kJ/mol):

| reaction | ΔH (kJ/mol) |
| --- | --- |
| N#Cc1ccc(N(C(N)=O)C(=O)O)c([N+](=O)[O-])c1 + O (water) = N#Cc1ccc(N(C(N)=O)C(=O)O)cc1 + O[N+](=O)[O-] (nitric acid) | 99.2 |
| N#Cc1c(Cl)[nH]c2ccccc12 + Cl (hydrogen chloride) = N#Cc1c[nH]c2ccccc12 + ClCl (chlorine) | 110.0 |
| COOC(=O)CC1CC=CCC1 = C=CCC(=O)OOC + C=CC=C (1,3-butadiene) | 171.4 |
| COC(=O)c1ccc(S)cn1 + O (water) = O=C(O)c1ccc(S)cn1 + CO (methanol) | 8.3 |
| CNc1ccc(Cl)cc1S + Cl (hydrogen chloride) = CNc1ccccc1S + ClCl (chlorine) | 120.8 |
| CC(=O)O (acetic acid) + O=C(O)COC(F)(F)F = CC(=O)OC(=O)COC(F)(F)F + O (water) | 39.7 |
| CCCP(C)c1c(F)nsc1F = C=CCP(C)c1c(F)nsc1F + [H][H] (hydrogen) | 122.4 |